Isomers, computed (isolated molecules, 298.15 K):

**C8H13ClO (±0.8 kJ/mol)**

isomer               relative enthalpy (kJ/mol)
CC(C)CC(=O)/C=C\CCl  5.5
CC(C)CC(=O)/C=C/CCl  0.0

**C6H8O2S (±0.8 kJ/mol)**

isomer                      relative enthalpy (kJ/mol)
S=C(C[C@@H]1CO1)[C@H]1CO1   4.7
S=C(C[C@@H]1CO1)[C@@H]1CO1  0.0

**C13H10ClN (±3 kJ/mol)**

isomer                                relative enthalpy (kJ/mol)
C#CCc1ccc(-c2ccc(Cl)cc2)[nH]1         116.6
N#C[C@H]1C=C[C@@H](c2ccc(Cl)cc2)C=C1  60.3
N#Cc1ccc([C@H]2C=C[C@@H](Cl)C=C2)cc1  42.4
C=Cc1ncccc1-c1ccc(Cl)cc1              0.0

**C8H8O2S (±0.9 kJ/mol)**

isomer                     relative enthalpy (kJ/mol)
S[C@@H]1O[C@H]1Oc1ccccc1   1.6
S[C@@H]1O[C@@H]1Oc1ccccc1  0.0

**C15H14ClNO (±3 kJ/mol)**

isomer                                 relative enthalpy (kJ/mol)
C/N=C(/COc1ccccc1)c1ccc(Cl)cc1         157.3
Nc1ccc(CO/C=C\c2ccc(Cl)cc2)cc1         133.7
COc1ccc(C(=N)Cc2ccc(Cl)cc2)cc1         119.3
Nc1ccc([C@@H](O)/C=C/c2ccc(Cl)cc2)cc1  102.1
Nc1ccc(/C=C/[C@@H](O)c2ccc(Cl)cc2)cc1  100.3
CC(=O)N[C@@H](c1ccccc1)c1ccc(Cl)cc1    12.1
O=C(NCCc1ccccc1)c1cccc(Cl)c1           8.2
O=C(N[C@@H](Cl)Cc1ccccc1)c1ccccc1      0.0

**C7H6N2O3S (±2 kJ/mol)**

isomer                                  relative enthalpy (kJ/mol)
N#C[C@@](O)(Cc1cccs1)[N+](=O)[O-]       451.8
O=C1N[C@@H]([N+](=O)[O-])[C@H]1c1cccs1  430.0
CS(=O)(=O)c1cccc2nonc12                 411.6
CS(=O)(=O)c1ccc2cnoc2n1                 299.4
C=C(C(=O)C(=O)OC)c1ncns1                202.6
CS(=O)(=O)c1ccc2ocnc2n1                 194.4
NS(=O)(=O)c1nc2ccccc2o1                 178.1
NC(=O)c1cc(C(=O)O)cc(S)n1               0.0